Conformers, computed (isolated molecules, atoms numbered as in the SMILES, hydrogens last, ±0.4 kJ/mol)

**COC(=O)[C@H](O)OC(C)=O**

conformer: shape, ΔE (kJ/mol)
1: C1-O2-C3-O4 4°; O2-C3-C5-O6 173°; C3-C5-O6-H15 -21°; C3-C5-O7-C8 53°; C5-O7-C8-C9 177°, 0.0
2: C1-O2-C3-O4 1°; O2-C3-C5-O6 -164°; C3-C5-O6-H15 -26°; C3-C5-O7-C8 -151°; C5-O7-C8-C9 -175°; hydrogen bond O6-H···O4 2.14 Å, 0.8
3: C1-O2-C3-O4 -3°; O2-C3-C5-O6 -15°; C3-C5-O6-H15 -46°; C3-C5-O7-C8 60°; C5-O7-C8-C9 -178°; hydrogen bond O6-H···O10 2.27 Å, 1.9
4: C1-O2-C3-O4 1°; O2-C3-C5-O6 57°; C3-C5-O6-H15 168°; C3-C5-O7-C8 -173°; C5-O7-C8-C9 179°; hydrogen bond O6-H···O10 2.20 Å, 8.3
5: C1-O2-C3-O4 -2°; O2-C3-C5-O6 -53°; C3-C5-O6-H15 169°; C3-C5-O7-C8 -173°; C5-O7-C8-C9 179°; hydrogen bond O6-H···O10 2.19 Å, 10.0

**COC(=O)COC(=O)[C@H](O)C(=O)OC**

1: C1-O2-C3-O4 -1°; O2-C3-C5-O6 -178°; C3-C5-O6-C7 72°; C5-O6-C7-O8 11°; O6-C7-C9-O10 -155°, 0.0
2: C1-O2-C3-O4 -4°; O2-C3-C5-O6 -13°; C3-C5-O6-C7 -70°; C5-O6-C7-O8 -2°; O6-C7-C9-O10 52°; hydrogen bond O10-H···O12 2.08 Å, 5.8
3: C1-O2-C3-O4 1°; O2-C3-C5-O6 -180°; C3-C5-O6-C7 -75°; C5-O6-C7-O8 -5°; O6-C7-C9-O10 -180°; hydrogen bond O10-H···O8 2.08 Å, 6.2
4: C1-O2-C3-O4 0°; O2-C3-C5-O6 176°; C3-C5-O6-C7 -74°; C5-O6-C7-O8 -2°; O6-C7-C9-O10 -176°; hydrogen bond O10-H···O8 2.09 Å, 6.6
5: C1-O2-C3-O4 -3°; O2-C3-C5-O6 -12°; C3-C5-O6-C7 -72°; C5-O6-C7-O8 2°; O6-C7-C9-O10 -173°; hydrogen bond O10-H···O8 2.10 Å, 9.7